One bond to hydrogen stretched or pressed, calculated positions (Å) and forces (kcal/mol/Å, ±0.2). Atoms in the order of the SMILES, hydrogens last

molecule	bond	relaxed length (Å)	length (Å)	force on H, away from its neighbour (kcal/mol/Å)	energy above the relaxed shape (kcal/mol)
CC(=O)CCOC(=O)OCC(F)F	C5–H20	1.083	1.408	-107.3	23.5
CC#C[C@H]1C=CCOO1	C6–H15	1.081	1.297	-95.8	12.7
C[Si](C)(C)/C=C\C=C/F	C4–H17	1.092	1.310	-90.5	12.2

CC(=O)CCOC(=O)OCC(F)F

atom x y z Fx Fy Fz
C1 2.476 -2.929 -1.828 0.1 -0.4 0.0
C2 2.513 -1.515 -1.318 2.2 2.1 -1.2
O3 3.329 -0.707 -1.707 -1.4 -2.1 -0.2
C4 1.469 -1.141 -0.289 6.8 2.2 4.5
C5 1.541 0.326 0.070 76.8 20.5 38.0
O6 0.603 0.639 1.119 7.5 -1.0 -0.7
C7 -0.651 0.782 0.718 -1.6 0.4 -0.6
O8 -1.065 0.661 -0.407 0.3 -0.1 -0.6
O9 -1.396 1.086 1.787 1.1 0.2 0.0
C10 -2.788 1.220 1.518 -0.8 -0.7 0.1
C11 -3.105 2.553 0.883 0.6 0.3 -0.1
F12 -2.766 3.558 1.725 -0.2 0.0 0.2
F13 -4.448 2.608 0.695 0.0 -0.1 0.0
H14 3.303 -3.099 -2.511 -0.1 0.2 0.2
H15 1.531 -3.108 -2.342 -0.2 0.0 -0.1
H16 2.527 -3.631 -0.997 0.0 -0.2 0.2
H17 1.625 -1.757 0.601 -0.5 -0.1 -0.5
H18 0.482 -1.392 -0.680 -0.8 1.4 -0.2
H19 1.337 0.951 -0.794 5.8 2.5 2.3
H20 2.800 0.663 0.602 -95.8 -25.4 -41.2
H21 -3.133 0.424 0.863 0.0 0.3 0.2
H22 -3.283 1.166 2.484 0.1 0.1 -0.2
H23 -2.607 2.717 -0.069 -0.1 0.0 0.0

CC#C[C@H]1C=CCOO1

atom x y z Fx Fy Fz
C1 -1.469 -2.094 2.724 -0.1 0.4 0.7
C2 -0.703 -1.207 1.855 -0.2 -0.3 0.0
C3 -0.079 -0.466 1.138 0.1 0.4 -0.4
C4 0.681 0.413 0.254 -0.5 1.2 0.2
C5 0.927 -0.223 -1.091 0.8 -3.2 -5.5
C6 0.733 0.483 -2.201 9.1 -36.2 -77.1
C7 0.371 1.932 -2.112 0.9 1.0 -4.9
O8 0.637 2.438 -0.816 0.4 -1.7 -0.3
O9 -0.111 1.593 0.099 -0.3 0.1 0.5
H10 -1.018 -2.152 3.713 -0.1 0.0 -0.4
H11 -1.514 -3.097 2.306 0.1 -0.3 -0.2
H12 -2.487 -1.726 2.834 0.1 0.0 0.0
H13 1.627 0.687 0.730 0.2 -0.1 -0.1
H14 1.230 -1.260 -1.107 0.1 -0.1 0.3
H15 0.864 -0.051 -3.376 -9.8 39.5 86.7
H16 1.008 2.534 -2.763 -0.6 -0.3 0.5
H17 -0.673 2.107 -2.382 -0.3 -0.3 0.0

C[Si](C)(C)/C=C\C=C/F

atom x y z Fx Fy Fz
C1 -1.757 -0.911 -2.060 0.4 0.1 -0.1
Si2 -0.789 -0.474 -0.525 -2.7 -4.0 0.1
C3 -0.153 -2.043 0.271 0.1 0.3 0.1
C4 -1.903 0.438 0.669 -61.1 -44.2 17.9
C5 0.634 0.614 -1.066 -0.6 0.5 0.0
C6 1.594 1.172 -0.303 0.2 0.1 1.2
C7 1.697 1.020 1.139 0.5 0.3 0.0
C8 2.650 1.575 1.887 -0.5 -0.1 -0.7
F9 3.613 2.339 1.349 -0.1 -0.1 0.2
H10 -2.144 -0.016 -2.548 -0.1 0.1 -0.1
H11 -2.606 -1.552 -1.817 0.1 0.1 0.1
H12 -1.133 -1.442 -2.781 0.0 0.1 0.0
H13 -0.981 -2.708 0.524 0.0 0.4 -0.1
H14 0.512 -2.577 -0.408 0.0 -0.1 -0.1
H15 0.404 -1.841 1.186 0.1 -0.1 0.1
H16 -1.387 0.696 1.594 -3.7 -2.3 1.8
H17 -2.943 -0.295 0.981 71.7 51.0 -21.3
H18 -2.265 1.365 0.225 -4.3 -1.9 1.0
H19 0.704 0.829 -2.130 -0.3 -0.1 0.0
H20 2.361 1.785 -0.761 0.2 0.0 -0.2
H21 0.969 0.422 1.670 0.0 0.0 0.0
H22 2.748 1.478 2.956 0.1 -0.1 0.1